**Reaction energies, calculated (isolated molecules, 298.15 K, ±0.03 eV)**

reaction	ΔH (eV)
Nc1ccncc1Br + nitric acid (O[N+](=O)[O-]) -> Nc1c(Br)cncc1[N+](=O)[O-] + water (O)	-1.294
c1cnc2occc2c1 + nitric acid (O[N+](=O)[O-]) -> O=[N+]([O-])c1cnc2occc2c1 + water (O)	-1.239
O=C(C[N+](=O)[O-])OCO + chlorine (ClCl) -> O=C(C[N+](=O)[O-])OC(O)Cl + hydrogen chloride (Cl)	-1.243
NC(=O)CC(=O)CBr + chlorine (ClCl) -> NC(=O)CC(=O)C(Cl)Br + hydrogen chloride (Cl)	-1.073
C=CC1COC(CC)C1 + methane (C) -> C=CC1COC(C)C1 + ethane (CC)	0.118
CC(=O)Oc1nccs1 + chlorine (ClCl) -> CC(=O)Oc1nc(Cl)cs1 + hydrogen chloride (Cl)	-1.180
ON1C=CNC=C1 + bromine (BrBr) -> ON1C=CNC(Br)C1Br	-1.327
NCC=NCC=O + methane (C) -> CC=NCC=O + methylamine (CN)	0.181